Geometry (computed, gas phase, Å, at the energy minimum)

O=C(Nc1cccnc1)N[C@H]1CC[C@H]2OCCC[C@@H]2C1, C15H21N3O2

41
O=C(Nc1cccnc1)N[C@H]1CC[C@H]2OCCC[C@@H]2C1
C -1.12 1.17 -2.79
H 0.17 -1.54 -4.50
H 2.96 -0.32 -1.20
H 2.72 2.04 -0.52
H -1.74 -0.87 -3.11
C -0.97 -1.00 3.16
H 1.03 2.79 1.04
N -0.46 -2.87 4.59
H 2.80 1.03 0.91
C -0.35 -3.63 3.50
H -1.09 -1.42 1.05
C 0.20 -0.59 -3.96
H -1.00 2.53 -0.36
H 0.73 0.14 -4.59
H -0.10 -4.67 3.67
C 2.00 0.04 -0.84
C -1.20 -0.09 -3.65
H -0.82 -0.97 5.30
C -0.75 -1.58 4.41
C -0.55 -3.15 2.21
H -1.73 0.11 -4.58
C 1.11 0.36 -2.02
C -0.24 0.91 -1.57
H -0.68 1.99 -3.37
H -0.72 0.13 -0.96
H -1.83 0.76 3.84
H -2.11 1.50 -2.48
C -0.04 2.15 -0.71
H 1.60 1.12 -2.65
C -0.88 -1.82 2.03
O 0.95 -0.83 -2.78
O -1.18 2.48 2.31
C -0.77 1.34 2.26
H 0.42 2.94 -1.30
N 0.21 0.93 1.41
H 0.62 0.02 1.54
H 1.54 -0.79 -0.28
C 2.18 1.27 0.04
C 0.85 1.86 0.50
H -0.47 -3.81 1.36
N -1.32 0.36 3.08

Rotational constants (GHz): 0.525, 0.208, 0.177

O=C(Nc1cccnc1)N[C@H]1CC[C@@H]2OCCC[C@H]2C1, C15H21N3O2

41
O=C(Nc1cccnc1)N[C@H]1CC[C@@H]2OCCC[C@H]2C1
H 0.58 3.41 -1.06
H -3.12 3.31 -2.33
C -1.02 1.99 -1.04
H -0.78 -4.14 0.73
H -1.86 1.25 -2.89
H -2.01 5.50 -2.23
H 2.40 -2.35 1.50
C -1.42 4.60 -2.15
C -0.11 3.19 0.96
C -1.33 2.13 -2.53
N 2.33 -6.14 1.91
C 1.28 -4.05 1.35
H 1.75 2.12 0.84
C -0.37 3.27 -0.53
C 0.15 0.70 0.77
C 0.76 1.98 1.30
O -0.67 -1.94 0.96
C 1.18 -6.76 1.63
H -0.80 0.51 1.28
N 1.02 -0.42 1.10
C -0.13 0.80 -0.73
O -1.19 4.40 -0.77
H 3.31 -4.34 2.01
H 0.83 0.91 -1.26
H 0.36 4.11 1.30
H -0.86 -6.63 0.99
N 1.48 -2.67 1.23
H 1.99 -0.31 0.88
C -2.13 3.41 -2.78
C 0.05 -6.08 1.20
H -0.59 -0.13 -1.08
H 0.91 1.90 2.37
H -1.97 1.87 -0.50
C 0.51 -1.70 1.08
H -1.07 3.11 1.48
C 2.36 -4.82 1.77
H -0.38 2.18 -3.08
H 1.17 -7.83 1.76
H -2.26 3.58 -3.85
H -0.46 4.76 -2.66
C 0.08 -4.70 1.05

Rotational constants (GHz): 1.136, 0.114, 0.107